## Calculated reaction thermochemistry (isolated molecules, 298.15 K, ±0.6 kcal/mol)

reaction	heat of reaction (kcal/mol)	Gibbs energy of reaction (kcal/mol)	log10 K
COC(C)C#N + chlorine (ClCl) -> COC(C)(Cl)C#N + hydrogen chloride (Cl)	-29.5	-28.7	21.0
COC(C)C#N + chlorine (ClCl) -> COC(C#N)CCl + hydrogen chloride (Cl)	-25.1	-24.7	18.1
Fc1cc(S)n[nH]1 + nitric acid (O[N+](=O)[O-]) -> O=[N+]([O-])c1c(S)n[nH]c1F + water (O)	-24.0	-22.3	16.3
Fc1cc(S)n[nH]1 + chlorine (ClCl) -> Fc1[nH]nc(S)c1Cl + hydrogen chloride (Cl)	-23.9	-23.7	17.4
C#CC(C)(C)CSC + methane (C) -> acetylene (C#C) + CSCC(C)(C)C	6.1	6.4	-4.7
C#CC(C)(C)CSC + chlorine (ClCl) -> C#CC(C)(CCl)CSC + hydrogen chloride (Cl)	-28.5	-27.8	20.4
Sc1cnco1 + chlorine (ClCl) -> Sc1ocnc1Cl + hydrogen chloride (Cl)	-26.2	-25.9	19.0
Sc1cnco1 + chlorine (ClCl) -> Sc1cnc(Cl)o1 + hydrogen chloride (Cl)	-23.5	-23.7	17.4
CP(C)(=O)CC1CCC1 + hydrogen ([H][H]) -> CCC(C)CP(C)(C)=O	-34.5	-27.2	19.9
CP(C)(=O)CC1CCC1 + hydrogen ([H][H]) -> CCCCCP(C)(C)=O	-33.7	-27.1	19.8
C#CCP(=O)(O)O + hydrogen ([H][H]) -> C=CCP(=O)(O)O	-42.1	-33.3	24.4
C#CCP(=O)(O)O + methane (C) -> propyne (C#CC) + methylphosphonic acid (CP(=O)(O)O)	-1.7	-3.4	2.5
NC(=O)C1CC(S)CO1 + chlorine (ClCl) -> NC(=O)C1CC(S)C(Cl)O1 + hydrogen chloride (Cl)	-34.1	-32.9	24.1
NC(=O)C1CC(S)CO1 + water (O) -> ammonia (N) + O=C(O)C1CC(S)CO1	4.3	4.5	-3.3
C1CC2SCSC2N1 + chlorine (ClCl) -> ClC12NCCC1SCS2 + hydrogen chloride (Cl)	-30.4	-29.8	21.8
C1CC2SCSC2N1 + hydrogen peroxide (OO) -> O=S1CSC2CCNC21 + water (O)	-51.0	-49.6	36.3
CP(C)NC(=O)NC=O + hydrogen peroxide (OO) -> CP(C)NC(=O)NC(=O)O + water (O)	-83.9	-82.6	60.5
CP(C)NC(=O)NC=O + water (O) -> CP(C)N + O=CNC(=O)O	6.4	5.0	-3.7
CC(=O)CC(=O)F + methanol (CO) -> COC(C)(O)CC(=O)F	-12.6	1.5	-1.1
CC(=O)CC(=O)F + chlorine (ClCl) -> O=C(F)CC(=O)CCl + hydrogen chloride (Cl)	-25.1	-24.1	17.7
C=CCCC(N)(O)C=O + water (O) -> NC(O)(C=O)CCCCO	-8.8	2.9	-2.1
C=CCCC(N)(O)C=O + water (O) -> CC(O)CCC(N)(O)C=O	-12.7	-2.0	1.5
O=C(Br)CC1CC1 + chlorine (ClCl) -> O=C(Br)CC1(Cl)CC1 + hydrogen chloride (Cl)	-28.1	-27.1	19.9
O=C(Br)CC1CC1 + hydrogen ([H][H]) -> CCCCC(=O)Br	-36.6	-28.7	21.0